# Vibrations of CSC/C=C/C(N)=O, C5H9NOS, calculated (isolated molecules, harmonic)

Frequencies (harmonic, cm-1): 39, 67, 93, 142, 164, 180, 205, 267, 325, 395, 468, 557, 639, 689, 734, 770, 836, 877, 937, 981, 995, 1018, 1070, 1100, 1188, 1248, 1282, 1318, 1358, 1397, 1466, 1475, 1492, 1628, 1702, 1764, 3042, 3052, 3110, 3130, 3148, 3155, 3176, 3611, 3751
Zero-point energy: 359.1 kJ/mol
Entropy at 298.15 K (vibrations below 60 cm^-1 counted as 60): 416.4 J/(mol K)
Rotational constants (GHz): 3.852, 0.710, 0.680